**Calculated isomers (isolated molecules, 298.15 K, machine-learned potential, ±0.018 eV)**

C7H9NO4

{"isomer": "COCCC(=O)OC(=O)CC#N", "delta_h_relative_to_the_lowest_isomer_listed_ev": 1.012}
{"isomer": "CC(=O)[C@H]1C(=O)N[C@@H]1CC(=O)O", "delta_h_relative_to_the_lowest_isomer_listed_ev": 0.000}
{"isomer": "COC(=O)c1cc(CCO)on1", "delta_h_relative_to_the_lowest_isomer_listed_ev": 1.937}
{"isomer": "N#CCCC(=O)C[C@H](O)C(=O)O", "delta_h_relative_to_the_lowest_isomer_listed_ev": 0.209}
{"isomer": "C#CCOC(=O)[C@H](N)C(=O)OC", "delta_h_relative_to_the_lowest_isomer_listed_ev": 2.183}

C12H20N4O2S

{"isomer": "CN[C@H](S)[C@@](C)(C(C)=O)N(CC=O)c1cncn1C", "delta_h_relative_to_the_lowest_isomer_listed_ev": 0.105}
{"isomer": "CN[C@H](S)[C@](C)(C(C)=O)N(CC=O)c1cncn1C", "delta_h_relative_to_the_lowest_isomer_listed_ev": 0.000}

C9H11NO

{"isomer": "COc1ncccc1C1CC1", "delta_h_relative_to_the_lowest_isomer_listed_ev": 1.125}
{"isomer": "OCc1cccnc1C1CC1", "delta_h_relative_to_the_lowest_isomer_listed_ev": 1.092}
{"isomer": "COc1ccnc(C2CC2)c1", "delta_h_relative_to_the_lowest_isomer_listed_ev": 1.214}
{"isomer": "COc1cccnc1C1CC1", "delta_h_relative_to_the_lowest_isomer_listed_ev": 1.356}
{"isomer": "CC(C)c1cccnc1C=O", "delta_h_relative_to_the_lowest_isomer_listed_ev": 0.260}
{"isomer": "CC(C)c1ncccc1C=O", "delta_h_relative_to_the_lowest_isomer_listed_ev": 0.230}
{"isomer": "OCc1ncccc1C1CC1", "delta_h_relative_to_the_lowest_isomer_listed_ev": 1.013}
{"isomer": "CCc1ncccc1C(C)=O", "delta_h_relative_to_the_lowest_isomer_listed_ev": 0.042}
{"isomer": "CC(C)c1cc(C=O)ccn1", "delta_h_relative_to_the_lowest_isomer_listed_ev": 0.163}
{"isomer": "CCc1cccnc1C(C)=O", "delta_h_relative_to_the_lowest_isomer_listed_ev": 0.000}
{"isomer": "C#Cc1coc(C(C)(C)C)n1", "delta_h_relative_to_the_lowest_isomer_listed_ev": 1.828}
{"isomer": "OCc1ccnc(C2CC2)c1", "delta_h_relative_to_the_lowest_isomer_listed_ev": 1.023}

C14H22BN3O4S

{"isomer": "CC[C@H]1CCC[C@@]1(/N=C(/c1nc(B(O)O)ns1)C(C)C)C(=O)O", "delta_h_relative_to_the_lowest_isomer_listed_ev": 0.094}
{"isomer": "CC[C@H]1CCC[C@]1(/N=C(/c1nc(B(O)O)ns1)C(C)C)C(=O)O", "delta_h_relative_to_the_lowest_isomer_listed_ev": 0.000}
{"isomer": "CC[C@H]1CCC[C@]1(/N=C(\\c1nc(B(O)O)ns1)C(C)C)C(=O)O", "delta_h_relative_to_the_lowest_isomer_listed_ev": 0.033}
{"isomer": "CC[C@H]1CCC[C@@]1(/N=C(\\c1nc(B(O)O)ns1)C(C)C)C(=O)O", "delta_h_relative_to_the_lowest_isomer_listed_ev": 0.192}